**Conformers (calculated, gas phase, atoms numbered as in the SMILES, hydrogens last, ±0.4 kJ/mol)**

C1C[C@@H]2CCC[C@H](OCCc3nnn[nH]3)[C@@H]2C1

| conformer | shape | energy above the lowest (kJ/mol) |
| --- | --- | --- |
| 1 | C6-C7-O8-C9 168°; C7-O8-C9-C10 -178°; O8-C9-C10-C11 -64°; C9-C10-C11-N12 -134°; C2 on C3 equatorial; O8 on C7 equatorial; C17 on C16 axial; hydrogen bond N15-H···O8 2.21 Å | 0.0 |
| 2 | C6-C7-O8-C9 72°; C7-O8-C9-C10 178°; O8-C9-C10-C11 62°; C9-C10-C11-N12 136°; C2 on C3 equatorial; O8 on C7 equatorial; C17 on C16 axial; hydrogen bond N15-H···O8 2.19 Å | 1.9 |
| 3 | C6-C7-O8-C9 70°; C7-O8-C9-C10 170°; O8-C9-C10-C11 -63°; C9-C10-C11-N12 -134°; C2 on C3 equatorial; O8 on C7 equatorial; C17 on C16 axial; hydrogen bond N15-H···O8 2.22 Å | 3.9 |
| 4 | C6-C7-O8-C9 160°; C7-O8-C9-C10 104°; O8-C9-C10-C11 57°; C9-C10-C11-N12 145°; C2 on C3 equatorial; O8 on C7 equatorial; C17 on C16 axial; hydrogen bond N15-H···O8 2.13 Å | 8.3 |
| 5 | C6-C7-O8-C9 156°; C7-O8-C9-C10 -89°; O8-C9-C10-C11 -61°; C9-C10-C11-N12 -143°; C2 on C3 equatorial; O8 on C7 equatorial; C17 on C16 axial; hydrogen bond N15-H···O8 2.17 Å | 8.3 |

C1C[C@@H]2CCC[C@H](OCCc3nnn[nH]3)[C@H]2C1

| conformer | shape | energy above the lowest (kJ/mol) |
| --- | --- | --- |
| 1 | C6-C7-O8-C9 148°; C7-O8-C9-C10 -174°; O8-C9-C10-C11 62°; C9-C10-C11-N12 134°; C2 on C3 equatorial; O8 on C7 equatorial; C17 on C16 equatorial; hydrogen bond N15-H···O8 2.22 Å | 0.0 |
| 2 | C6-C7-O8-C9 85°; C7-O8-C9-C10 90°; O8-C9-C10-C11 62°; C9-C10-C11-N12 144°; C2 on C3 equatorial; O8 on C7 equatorial; C17 on C16 equatorial; hydrogen bond N15-H···O8 2.17 Å | 1.1 |
| 3 | C6-C7-O8-C9 -64°; C7-O8-C9-C10 -175°; O8-C9-C10-C11 64°; C9-C10-C11-N12 133°; C2 on C3 equatorial; O8 on C7 equatorial; C17 on C16 equatorial; hydrogen bond N15-H···O8 2.22 Å | 2.2 |
| 4 | C6-C7-O8-C9 142°; C7-O8-C9-C10 -85°; O8-C9-C10-C11 -60°; C9-C10-C11-N12 -144°; C2 on C3 equatorial; O8 on C7 equatorial; C17 on C16 equatorial; hydrogen bond N15-H···O8 2.16 Å | 3.5 |
| 5 | C6-C7-O8-C9 75°; C7-O8-C9-C10 177°; O8-C9-C10-C11 180°; C9-C10-C11-N12 17°; C2 on C3 equatorial; O8 on C7 equatorial; C17 on C16 equatorial | 15.2 |

C1C[C@@H]2CCC[C@@H]2[C@H]2C[C@H]2C1

| conformer | shape | energy above the lowest (kJ/mol) |
| --- | --- | --- |
| 1 | differs in other angles | 0.0 |
| 2 | differs in other angles | 10.9 |

C1C[C@@H]2CCC[C@H]2[C@@H]2C[C@@H]2C1

| conformer | shape | energy above the lowest (kJ/mol) |
| --- | --- | --- |
| 1 | differs in other angles | 0.0 |
| 2 | differs in other angles | 17.6 |

C1C[C@@H]2CCC[C@@H]3CNN[C@@H]3C[C@@H]2C1

| conformer | shape | energy above the lowest (kJ/mol) |
| --- | --- | --- |
| 1 | differs in other angles | 0.0 |
| 2 | differs in other angles | 6.7 |
| 3 | differs in other angles | 12.7 |
| 4 | differs in other angles | 17.9 |
| 5 | differs in other angles | 19.5 |

C1C[C@@H]2CCC[C@@H]3CNN[C@H]3C[C@H]2C1

| conformer | shape | energy above the lowest (kJ/mol) |
| --- | --- | --- |
| 1 | differs in other angles | 0.0 |
| 2 | differs in other angles | 4.9 |
| 3 | differs in other angles | 5.3 |
| 4 | differs in other angles | 13.5 |
| 5 | differs in other angles | 27.4 |